Enthalpies of isomers, computed (isolated molecules, 298.15 K):

C12H16N2O (±0.03 eV):

isomer: relative enthalpy (eV)
O=C(NC1CCCCC1)c1ccccn1: 0.000
Cc1ccc(CN(C)/C=C/C(N)=O)cc1: 0.787
C/N=C(/CNC(C)=O)Cc1ccccc1: 0.797
CC(=O)Nc1cccc(/C=C/CCN)c1: 0.813
C=C[C@H](N)C(=O)NCCc1ccccc1: 0.920
CC[C@](N)(C#N)Cc1ccc(OC)cc1: 1.318
NCc1cccc(C(=O)NCC2CC2)c1: 1.338
O=C(CC1CCC1)NCc1ccncc1: 1.338
C=CCC(=O)Nc1cccc(N(C)C)c1: 1.371
CN(CC1CC1)C(=O)Cc1ccncc1: 1.687
O/N=C/CNc1ccc2c(c1)CCCC2: 2.306
COc1ccc(/C=C/C=N/N(C)C)cc1: 3.063

C14H17N3O2S (±0.013 eV):

NC(=O)c1ccc(C=O)c(N[C@]23CCCC[C@H]2SC3)n1: 0.000
NC(=O)c1ccc(C=O)c(N[C@]23CCCC[C@@H]2SC3)n1: 0.402

C8H13NO (±0.009 eV):

CC(C)(C)/C=C(\O)CC#N: 0.000
CC(C)(C)/C=C(/O)CC#N: 0.130

C4H9BrN2S2 (±0.008 eV):

NC[C@]1(N)CS[C@H](Br)S1: 0.000
NC[C@]1(N)CS[C@@H](Br)S1: 0.004

C8H14O (±0.008 eV):

C[C@H]1CC[C@@H]([C@@H]2CO2)C1: 0.000
C[C@H]1CC[C@@H]([C@H]2CO2)C1: 0.001
C[C@H]1CC[C@H]([C@H]2CO2)C1: 0.001
C[C@H]1CC[C@H]([C@@H]2CO2)C1: 0.013

C6H7BrO4 (±0.009 eV):

O=C(O)C/C(O)=C/C(=O)CBr: 0.000
O=C(O)C/C(O)=C\C(=O)CBr: 0.218

C17H26N2O2 (±0.013 eV):

CO[C@H]1C[C@@H](N)CC[C@H]1/N=C/[C@H]1CCc2ccoc2CC1: 0.000
CO[C@H]1C[C@@H](N)CC[C@H]1/N=C\[C@@H]1CCc2ccoc2CC1: 0.143
CO[C@H]1C[C@H](N)CC[C@@H]1/N=C\[C@@H]1CCc2ccoc2CC1: 0.157
CO[C@H]1C[C@H](N)CC[C@@H]1/N=C\[C@H]1CCc2ccoc2CC1: 0.228

C7H8ClF3S (±0.02 eV):

C=C[C@H](CCl)S/C=C/C(F)(F)F: 0.000
C=C[C@H](S/C=C\CCl)C(F)(F)F: 0.072